Conformers (calculated, isolated molecules, atoms numbered as in the SMILES, hydrogens last, from a machine-learned potential, ±0.1 kcal/mol)

**C=CN1CCC[C@@H]2C[C@@H](CN[C@H]3C[C@H]3CCO)C[C@H]21**

conformer,shape,energy above the lowest (kcal/mol)
1,C1-C2-N3-C4 -8°; C8-C9-C10-N11 -67°; C9-C10-N11-C12 179°; C10-N11-C12-C13 -159°; C13-C14-C15-C16 -80°,0.00
2,C1-C2-N3-C4 152°; C8-C9-C10-N11 -66°; C9-C10-N11-C12 175°; C10-N11-C12-C13 -167°; C13-C14-C15-C16 -180°,4.73
3,C1-C2-N3-C4 -1°; C8-C9-C10-N11 60°; C9-C10-N11-C12 102°; C10-N11-C12-C13 167°; C13-C14-C15-C16 -93°,4.74
4,C1-C2-N3-C4 -13°; C8-C9-C10-N11 55°; C9-C10-N11-C12 178°; C10-N11-C12-C13 84°; C13-C14-C15-C16 149°; hydrogen bond O17-H···N11 2.04 Å,4.89
5,C1-C2-N3-C4 -10°; C8-C9-C10-N11 -71°; C9-C10-N11-C12 179°; C10-N11-C12-C13 85°; C13-C14-C15-C16 -87°,6.40

**C=CN1CCC[C@@H]2CCCC[C@@]21N(C)C**

conformer,shape,energy above the lowest (kcal/mol)
1,C1-C2-N3-C4 4°; C11-C12-N13-C14 66°; C6 on C7 equatorial; N13 on C12 equatorial; N3 on C12 axial,0.00
2,C1-C2-N3-C4 -5°; C11-C12-N13-C14 -169°; C6 on C7 axial; N13 on C12 axial; N3 on C12 equatorial,2.59
3,C1-C2-N3-C4 -6°; C11-C12-N13-C14 25°; C6 on C7 axial; N13 on C12 axial; N3 on C12 equatorial,3.79
4,C1-C2-N3-C4 5°; C11-C12-N13-C14 -146°; C6 on C7 equatorial; N13 on C12 equatorial; N3 on C12 axial,4.97

**C=CN1CCCC[C@@H]1S(=O)(=O)Nc1ncno1**

conformer,shape,energy above the lowest (kcal/mol)
1,C1-C2-N3-C4 2°; C7-C8-S9-O10 56°; C8-S9-N12-C13 -64°; S9-N12-C13-N14 170°,0.00
2,C1-C2-N3-C4 179°; C7-C8-S9-O10 61°; C8-S9-N12-C13 -71°; S9-N12-C13-N14 -180°,1.63
3,C1-C2-N3-C4 -4°; C7-C8-S9-O10 -48°; C8-S9-N12-C13 83°; S9-N12-C13-N14 147°,2.67
4,C1-C2-N3-C4 8°; C7-C8-S9-O10 -67°; C8-S9-N12-C13 63°; S9-N12-C13-N14 -141°,2.75